# Geometry (calculated, isolated molecules, Å, at the energy minimum)

## O=Cc1ccc(Br)nn1, C5H3BrN2O

Rotational constants (GHz): 5.433, 0.486, 0.446

12
O=Cc1ccc(Br)nn1
C -0.51 1.41 -0.28
O 2.38 -1.59 -1.03
Br -2.86 2.11 1.14
N -1.47 -0.23 1.21
C 0.44 -0.73 0.02
H -0.57 2.40 -0.70
H 1.27 0.74 -1.31
H 1.33 -2.71 0.29
C 0.48 0.52 -0.61
C 1.47 -1.77 -0.26
N -0.50 -1.09 0.89
C -1.46 0.96 0.64

## CS(=O)(=O)CSC(=O)CC(=O)O, C5H8O5S2

Rotational constants (GHz): 1.481, 0.398, 0.373

20
CS(=O)(=O)CSC(=O)CC(=O)O
H 3.11 2.97 1.15
H -2.50 0.13 2.03
H -1.21 -1.08 1.73
H -1.90 -1.65 -2.10
C -1.35 -1.32 -1.22
O 1.20 1.70 1.11
O 1.09 -1.42 0.23
H 2.41 0.91 -1.60
S -2.61 -0.69 -0.12
O 3.27 2.29 0.48
C 2.17 1.52 0.42
H 3.24 -0.11 -0.42
C 1.14 -0.50 -0.55
H -1.04 0.60 1.10
C 2.32 0.44 -0.62
O -3.18 0.48 -0.72
H -0.85 -2.16 -0.74
O -3.44 -1.81 0.20
S -0.14 -0.10 -1.70
C -1.73 -0.21 1.33

## C[C@](N)(O)S, C2H7NOS

Rotational constants (GHz): 4.975, 3.189, 3.035

12
C[C@](N)(O)S
O -0.08 0.59 -1.46
H -0.28 1.66 0.85
C 0.12 -0.01 -0.22
H 2.45 -0.36 -0.30
H -1.37 -1.50 -0.65
S 1.47 -1.26 -0.23
H 0.67 1.17 -1.62
H -1.09 -1.22 1.08
N 0.50 1.04 0.72
H 0.75 0.64 1.61
H -1.98 -0.02 0.12
C -1.16 -0.74 0.11

## CN[C@H]1CCCc2ccccc21, C11H15N

Rotational constants (GHz): 1.521, 0.791, 0.564

27
CN[C@H]1CCCc2ccccc21
H -2.30 -2.51 2.87
H -0.67 1.44 -3.30
C -0.34 2.10 -2.49
H -0.93 3.02 -2.52
H 1.38 1.78 0.71
H -3.36 -2.29 0.63
C 1.95 0.86 0.56
H 3.01 1.10 0.69
C -2.39 -1.85 0.82
H 2.18 -0.61 -1.00
H -2.17 -1.06 -1.16
H 2.23 -1.02 1.55
C 1.68 0.36 -0.85
C -1.72 -1.16 -0.18
H -1.44 1.39 -0.94
C -1.79 -1.98 2.08
C -0.54 -1.43 2.30
H 0.69 2.38 -2.68
C 0.14 -0.74 1.30
H -0.07 -1.54 3.27
H 2.09 1.04 -1.60
C 1.52 -0.19 1.57
H 1.55 0.21 2.58
H 0.03 -0.38 -2.01
C 0.18 0.18 -1.08
N -0.46 1.50 -1.17
C -0.46 -0.60 0.04

## C=CO[C@H](/C=C/[S@](C)=O)C(C)(C)C, C10H18O2S

Rotational constants (GHz): 0.928, 0.444, 0.361

31
C=CO[C@H](/C=C/[S@](C)=O)C(C)(C)C
C 0.77 0.88 2.73
H -1.42 -2.71 0.80
H 2.26 0.88 0.43
H 1.07 1.66 -0.63
H -0.93 -0.73 1.53
C -0.02 0.20 -4.06
H -0.03 0.53 3.38
C -0.33 -0.85 -1.65
H 0.91 -0.37 -4.12
C -0.85 -0.33 -0.55
H 0.60 -1.41 -1.68
H -1.76 1.59 1.81
H 0.14 1.14 -3.54
O -2.39 0.16 -2.91
C 1.40 1.55 0.40
C -0.91 1.99 1.26
H 1.60 0.18 2.79
C -0.47 -3.20 0.95
C 0.27 1.02 1.29
S -1.25 -0.75 -3.16
H 1.63 -3.09 1.09
H -0.41 0.37 -5.06
H -0.62 2.93 1.73
O 0.93 -1.23 0.83
C 0.69 -2.56 0.96
H -0.47 -4.27 1.10
C -0.20 -0.36 0.80
H -1.80 0.18 -0.63
H -1.23 2.21 0.25
H 1.72 2.53 0.76
H 1.11 1.85 3.10

## C=CO[C@H](/C=C/[S@@](C)=O)C(C)(C)C, C10H18O2S

Rotational constants (GHz): 0.988, 0.440, 0.349

31
C=CO[C@H](/C=C/[S@@](C)=O)C(C)(C)C
H 1.39 0.54 1.09
O 3.52 -0.47 1.24
H -3.64 0.65 1.47
H -0.51 1.57 -0.15
C -1.76 -1.32 1.25
H -1.86 0.69 3.16
O -1.02 -0.10 -1.22
C 1.45 -1.02 -0.27
H 0.99 -1.62 -1.05
H -3.26 0.45 -0.24
H -0.83 -1.81 1.52
H -2.78 1.92 0.60
H 3.76 -0.09 -1.51
H 0.53 1.69 -3.60
S 3.06 -1.50 0.28
C 0.85 0.01 0.32
H -0.19 0.28 2.78
C -0.54 0.49 -0.02
C -2.89 0.84 0.70
H 3.46 -1.77 -2.06
C -1.08 0.78 2.40
C 0.33 1.37 -2.59
C -1.57 0.18 1.09
H -0.85 1.85 2.29
H -1.11 -0.04 -3.22
C 3.89 -1.15 -1.28
C -0.59 0.43 -2.39
H 4.94 -1.39 -1.14
H -2.13 -1.77 0.32
H -2.49 -1.51 2.03
H 0.89 1.84 -1.79